## Conformers (computed, gas phase, atoms numbered as in the SMILES, hydrogens last, machine-learned potential, ±0.4 kJ/mol)

### NS(=O)(=O)c1ccc(CSc2nc(F)no2)cc1S

{"conformer": "1", "shape": "H20-N1-S2-O3 -45°; N1-S2-C5-C6 -117°; C7-C8-C9-S10 -73°; C8-C9-S10-C11 -79°; C9-S10-C11-N12 -9°", "delta_e_kj_per_mol": 0.0}
{"conformer": "2", "shape": "H20-N1-S2-O3 6°; N1-S2-C5-C6 -114°; C7-C8-C9-S10 110°; C8-C9-S10-C11 -76°; C9-S10-C11-N12 -10°", "delta_e_kj_per_mol": 5.7}
{"conformer": "3", "shape": "H20-N1-S2-O3 10°; N1-S2-C5-C6 -113°; C7-C8-C9-S10 -106°; C8-C9-S10-C11 80°; C9-S10-C11-N12 8°", "delta_e_kj_per_mol": 6.5}
{"conformer": "4", "shape": "H20-N1-S2-O3 5°; N1-S2-C5-C6 -113°; C7-C8-C9-S10 -83°; C8-C9-S10-C11 179°; C9-S10-C11-N12 1°", "delta_e_kj_per_mol": 9.0}
{"conformer": "5", "shape": "H20-N1-S2-O3 6°; N1-S2-C5-C6 -114°; C7-C8-C9-S10 114°; C8-C9-S10-C11 -71°; C9-S10-C11-N12 169°", "delta_e_kj_per_mol": 10.0}

### NS(=O)(=O)c1ccc(Cl)cc1F

{"conformer": "1", "shape": "H13-N1-S2-O3 -45°; N1-S2-C5-C6 -126°", "delta_e_kj_per_mol": 0.0}
{"conformer": "2", "shape": "H13-N1-S2-O3 2°; N1-S2-C5-C6 -123°", "delta_e_kj_per_mol": 1.0}
{"conformer": "3", "shape": "H13-N1-S2-O3 -2°; N1-S2-C5-C6 0°", "delta_e_kj_per_mol": 11.0}

### NS(=O)(=O)c1ccc(Cl)s1

{"conformer": "1", "shape": "H11-N1-S2-O3 -48°; N1-S2-C5-C6 -96°", "delta_e_kj_per_mol": 0.0}
{"conformer": "2", "shape": "H11-N1-S2-O3 -142°; N1-S2-C5-C6 -103°", "delta_e_kj_per_mol": 0.4}
{"conformer": "3", "shape": "H11-N1-S2-O3 -130°; N1-S2-C5-C6 -1°", "delta_e_kj_per_mol": 7.6}
{"conformer": "4", "shape": "H11-N1-S2-O3 174°; N1-S2-C5-C6 1°", "delta_e_kj_per_mol": 12.7}

### NS(=O)(=O)c1ccc(/N=C/c2ccccc2)cc1

{"conformer": "1", "shape": "H19-N1-S2-O3 -180°; N1-S2-C5-C6 -93°; C7-C8-N9-C10 -47°; N9-C10-C11-C12 -1°", "delta_e_kj_per_mol": 0.0}
{"conformer": "2", "shape": "H19-N1-S2-O3 0°; N1-S2-C5-C6 94°; C7-C8-N9-C10 46°; N9-C10-C11-C12 2°", "delta_e_kj_per_mol": 0.4}
{"conformer": "3", "shape": "H19-N1-S2-O3 6°; N1-S2-C5-C6 93°; C7-C8-N9-C10 -136°; N9-C10-C11-C12 2°", "delta_e_kj_per_mol": 0.8}

### NS(=O)(=O)c1ccc(NC(=O)c2nncs2)cc1NO

{"conformer": "1", "shape": "H21-N1-S2-O3 124°; N1-S2-C5-C6 -108°; C7-C8-N9-C10 1°; C8-N9-C10-O11 0°; N9-C10-C12-N13 0°; hydrogen bond N19-H···O4 2.06 Å", "delta_e_kj_per_mol": 0.0}
{"conformer": "2", "shape": "H21-N1-S2-O3 -5°; N1-S2-C5-C6 -107°; C7-C8-N9-C10 177°; C8-N9-C10-O11 0°; N9-C10-C12-N13 1°; hydrogen bond N19-H···O3 2.05 Å", "delta_e_kj_per_mol": 0.4}
{"conformer": "3", "shape": "H21-N1-S2-O3 2°; N1-S2-C5-C6 -106°; C7-C8-N9-C10 -171°; C8-N9-C10-O11 -1°; N9-C10-C12-N13 0°; hydrogen bond N19-H···O3 2.04 Å", "delta_e_kj_per_mol": 9.1}
{"conformer": "4", "shape": "H21-N1-S2-O3 145°; N1-S2-C5-C6 -32°; C7-C8-N9-C10 -178°; C8-N9-C10-O11 0°; N9-C10-C12-N13 -1°; hydrogen bond N19-H···O4 1.98 Å", "delta_e_kj_per_mol": 9.5}
{"conformer": "5", "shape": "H21-N1-S2-O3 15°; N1-S2-C5-C6 -33°; C7-C8-N9-C10 179°; C8-N9-C10-O11 0°; N9-C10-C12-N13 0°; hydrogen bond O20-H···O3 2.00 Å", "delta_e_kj_per_mol": 19.9}

### NS(=O)(=O)c1ccc(N[C@H]2CCC[C@H]3COCC[C@H]32)o1

{"conformer": "1", "shape": "H21-N1-S2-O3 21°; N1-S2-C5-C6 117°; C7-C8-N9-C10 162°; C8-N9-C10-C11 87°; hydrogen bond N9-H···O16 1.92 Å", "delta_e_kj_per_mol": 0.0}
{"conformer": "2", "shape": "H21-N1-S2-O3 -16°; N1-S2-C5-C6 -119°; C7-C8-N9-C10 -13°; C8-N9-C10-C11 82°", "delta_e_kj_per_mol": 10.2}
{"conformer": "3", "shape": "H21-N1-S2-O3 130°; N1-S2-C5-C6 0°; C7-C8-N9-C10 -22°; C8-N9-C10-C11 171°", "delta_e_kj_per_mol": 14.6}